Torsional energies (computed, isolated molecules, the rest relaxed at each angle, atoms numbered as in the SMILES, hydrogens last, from a machine-learned potential, ±0.004 eV)

C[C@H]1CC[C@@H](C(N)=O)CC1

| C4-C5-C6-N7 angle (degrees) | torsional energy (eV) |
| --- | --- |
| 0 | 0.041 |
| 60 | 0.146 |
| 120 | 0.052 |
| 180 | 0.000 |
| 240 | 0.023 |
| 300 | 0.002 |

C/C=C/S

| C2-C3-S4-H10 angle (degrees) | torsional energy (eV) |
| --- | --- |
| 0 | 0.000 |
| 60 | 0.069 |
| 120 | 0.014 |
| 180 | 0.013 |
| 240 | 0.014 |
| 300 | 0.069 |

C[S@@](=O)[C@@H]1CCCO1

| C1-S2-C4-C5 angle (degrees) | torsional energy (eV) |
| --- | --- |
| 0 | 0.403 |
| 60 | 0.209 |
| 120 | 0.214 |
| 180 | 0.000 |
| 240 | 0.145 |
| 300 | 0.115 |